Reaction enthalpies from bond strengths (calculated, isolated molecules, 298.15 K, bond dissociation enthalpies in kJ/mol, ±2 kJ/mol)

CC(=O)Nc1cc(CC#N)[nH]n1 + Br (hydrogen bromide) → CC(=O)Nc1cc(Br)[nH]n1 + CC#N (acetonitrile)
Broken: C-C in CC(=O)Nc1cc(CC#N)[nH]n1 428, Br-H in Br (hydrogen bromide) 365
Formed: C-Br in CC(=O)Nc1cc(Br)[nH]n1 360, C-H in CC#N (acetonitrile) 403
ΔH = 793 - 763 = 30 kJ/mol

N#CC(N)(F)Cc1ccncc1 + N (ammonia) → NF + N#CC(N)Cc1ccncc1
Broken: F-C in N#CC(N)(F)Cc1ccncc1 421, N-H in N (ammonia) 449
Formed: F-N in NF 292, C-H in N#CC(N)Cc1ccncc1 348
ΔH = 870 - 640 = 230 kJ/mol